Reaction enthalpies from bond strengths (computed, isolated molecules, 298.15 K, bond dissociation enthalpies in kJ/mol, from a machine-learned potential, ±2 kJ/mol)

CC(=O)NC1CNCO1 + chlorine (ClCl) → hydrogen chloride (Cl) + O=C(CCl)NC1CNCO1; broken H-C in CC(=O)NC1CNCO1 414, Cl-Cl in chlorine (ClCl) 242; formed H-Cl in hydrogen chloride (Cl) 431, C-Cl in O=C(CCl)NC1CNCO1 336; ΔH 656 - 767 = -111 kJ/mol